# Bond dissociation enthalpies (computed, isolated molecules, 298.15 K, some bonds left out, ±1.8 kJ/mol)

## CC(=O)NCC(O)=CO

bond: radicals formed; bond dissociation enthalpy (kJ/mol)
O-H: CC(=O)NCC([O])=CO + [H]; 316
O-H: CC(=O)NCC(O)=C[O] + [H]; 321
C-H: CC(=O)N[CH]C(O)=CO + [H]; 346
C-N: CC([NH])=O + [CH2]C(O)=CO; 352
C-C: [CH3] + O=[C]NCC(O)=CO; 382
C-H: [CH2]C(=O)NCC(O)=CO + [H]; 413
C-N: C[C]=O + [NH]CC(O)=CO; 416
C-C: [CH2]NC(C)=O + O[C]=CO; 429
C-O: CC(=O)NC[C]=CO + [OH]; 463
C-H: CC(=O)NCC(O)=[C]O + [H]; 464
C-O: [CH]=C(O)CNC(C)=O + [OH]; 470

## CC(C)CC(O)=CC=O

C-C: C[CH]C + [CH2]C(O)=CC=O; 323
C-H: CC(C)[CH]C(O)=CC=O + [H]; 367
C-C: [CH3] + C[CH]CC(O)=CC=O; 373
C-H: CC(C)CC(O)=C[C]=O + [H]; 391
O-H: CC(C)CC([O])=CC=O + [H]; 396
C-H: C[C](C)CC(O)=CC=O + [H]; 411
C-H: [CH2]C(C)CC(O)=CC=O + [H]; 427
C-C: [CH]=C(O)CC(C)C + [CH]=O; 457
C-H: CC(C)CC(O)=[C]C=O + [H]; 490
C-O: CC(C)C[C]=CC=O + [OH]; 499

## CC(O)=CB(O)O

O-H: CC([O])=CB(O)O + [H]; 358
C-H: [CH2]C(O)=CB(O)O + [H]; 379
C-C: [CH3] + O[C]=CB(O)O; 432
C-H: CC(O)=[C]B(O)O + [H]; 468
C-O: C[C]=CB(O)O + [OH]; 476
O-H: CC(O)=CB([O])O + [H]; 487
C-B: [CH]=C(C)O + O[B]O; 524
B-O: CC(O)=C[B]O + [OH]; 625

## CC(O)=CBr

O-H: CC([O])=CBr + [H]; 352
C-Br: [CH]=C(C)O + [Br]; 353
C-H: [CH2]C(O)=CBr + [H]; 377
C-C: [CH3] + O[C]=CBr; 441
C-O: C[C]=CBr + [OH]; 457
C-H: CC(O)=[C]Br + [H]; 476

## CC(O)=CC#N

C-H: [CH2]C(O)=CC#N + [H]; 376
C-C: [CH3] + N#CC=[C]O; 453
C-H: CC(O)=[C]C#N + [H]; 465
C-O: C[C]=CC#N + [OH]; 479
C-C: [CH]=C(C)O + [C]#N; 580

## CC(O)=CC(N)=O

C-H: [CH2]C(O)=CC(N)=O + [H]; 383
C-N: CC(O)=C[C]=O + [NH2]; 427
N-H: CC(O)=CC([NH])=O + [H]; 469
C-C: [CH]=C(C)O + N[C]=O; 470
C-H: CC(O)=[C]C(N)=O + [H]; 485
C-O: C[C]=CC(N)=O + [OH]; 502

## CC(O)=CC1CCC1

O-H: CC([O])=CC1CCC1 + [H]; 336
C-H: CC(O)=C[C]1CCC1 + [H]; 350
C-H: [CH2]C(O)=CC1CCC1 + [H]; 368
C-H: CC(O)=CC1C[CH]C1 + [H]; 419
C-H: CC(O)=CC1[CH]CC1 + [H]; 422
C-C: [CH3] + O[C]=CC1CCC1; 427
C-C: [CH]=C(C)O + [CH]1CCC1; 430
C-O: C[C]=CC1CCC1 + [OH]; 454
C-H: CC(O)=[C]C1CCC1 + [H]; 459

## CC(O)=CCCl

C-Cl: [CH2]C=C(C)O + [Cl]; 289
C-H: CC(O)=C[CH]Cl + [H]; 350
O-H: CC([O])=CCCl + [H]; 350
C-H: [CH2]C(O)=CCCl + [H]; 374
C-C: [CH]=C(C)O + [CH2]Cl; 426
C-C: [CH3] + O[C]=CCCl; 436
C-O: C[C]=CCCl + [OH]; 462
C-H: CC(O)=[C]CCl + [H]; 469